Conformers of CCOc1cnncc1/N=C\c1ccccc1CSC, calculated (gas phase, atoms numbered as in the SMILES, hydrogens last, machine-learned potential, ±0.1 kcal/mol)

conformer: shape | ΔE (kcal/mol)
1: C1-C2-O3-C4 -171°; C2-O3-C4-C5 -12°; C8-C9-N10-C11 128°; N10-C11-C12-C13 -32°; C16-C17-C18-S19 82° | 0.00
2: C1-C2-O3-C4 175°; C2-O3-C4-C5 5°; C8-C9-N10-C11 -129°; N10-C11-C12-C13 31°; C16-C17-C18-S19 -107° | 0.59
3: C1-C2-O3-C4 179°; C2-O3-C4-C5 -2°; C8-C9-N10-C11 126°; N10-C11-C12-C13 127°; C16-C17-C18-S19 52° | 1.49